Computed conformers (gas phase, atoms numbered as in the SMILES, hydrogens last, machine-learned potential, ±0.004 eV)

Clc1ccc(/C=C\C2CCC2)cc1:

conformer: shape, ΔE (eV)
1: C4-C5-C6-C7 -38°; C6-C7-C8-C9 110°, 0.000
2: C4-C5-C6-C7 41°; C6-C7-C8-C9 142°, 0.001
3: C4-C5-C6-C7 -34°; C6-C7-C8-C9 -156°, 0.047
4: C4-C5-C6-C7 -37°; C6-C7-C8-C9 -42°, 0.050
5: C4-C5-C6-C7 74°; C6-C7-C8-C9 24°, 0.190

CC(C)(C)[C@H]1CCCC[C@H]1Cl:

1: C1-C2-C5-C6 76°; C2 on C5 equatorial; Cl11 on C10 axial, 0.000
2: C1-C2-C5-C6 30°; C2 on C5 axial; Cl11 on C10 equatorial, 0.287
3: C1-C2-C5-C6 -46°, 0.303

CP(C)c1nc([C@H](CC(=O)c2ccccc2)C(F)(F)F)n[nH]1:

1: C1-P2-C4-N5 -54°; N5-C6-C7-C8 17°; C6-C7-C8-C9 60°; C7-C8-C9-O10 42°; C8-C9-C11-C12 9°, 0.000
2: C1-P2-C4-N5 -56°; N5-C6-C7-C8 -154°; C6-C7-C8-C9 68°; C7-C8-C9-O10 9°; C8-C9-C11-C12 178°, 0.008
3: C1-P2-C4-N5 -52°; N5-C6-C7-C8 -161°; C6-C7-C8-C9 67°; C7-C8-C9-O10 30°; C8-C9-C11-C12 -158°, 0.040
4: C1-P2-C4-N5 -49°; N5-C6-C7-C8 -102°; C6-C7-C8-C9 59°; C7-C8-C9-O10 -106°; C8-C9-C11-C12 -167°, 0.103
5: C1-P2-C4-N5 -50°; N5-C6-C7-C8 -114°; C6-C7-C8-C9 64°; C7-C8-C9-O10 -102°; C8-C9-C11-C12 -172°, 0.107

CC(C)(C)[C@H]1CCC[C@H](Cl)O1:

1: C1-C2-C5-C6 -62°; C2 on C5 equatorial; Cl10 on C9 axial, 0.000
2: C1-C2-C5-C6 -66°, 0.152

C[C@H]1CCC[C@@H](C(C)(C)C)N1:

1: C5-C6-C7-C8 59°; C1 on C2 equatorial; C7 on C6 equatorial, 0.000
2: C5-C6-C7-C8 -170°; C1 on C2 equatorial; C7 on C6 equatorial, 0.041

COc1ccc(C[C@H](Br)C=O)cc1:

1: C1-O2-C3-C4 0°; C5-C6-C7-C8 -94°; C6-C7-C8-Br9 -167°; C7-C8-C10-O11 10°, 0.000
2: C1-O2-C3-C4 0°; C5-C6-C7-C8 87°; C6-C7-C8-Br9 -166°; C7-C8-C10-O11 11°, 0.008
3: C1-O2-C3-C4 -180°; C5-C6-C7-C8 -79°; C6-C7-C8-Br9 -67°; C7-C8-C10-O11 -2°, 0.018
4: C1-O2-C3-C4 0°; C5-C6-C7-C8 -99°; C6-C7-C8-Br9 -178°; C7-C8-C10-O11 -124°, 0.023
5: C1-O2-C3-C4 -179°; C5-C6-C7-C8 -91°; C6-C7-C8-Br9 69°; C7-C8-C10-O11 -95°, 0.048